Isomers of C12H16OS, computed (isolated molecules, 298.15 K, machine-learned potential, ±0.01 eV):

{"isomer": "CS[C@H]1CCC[C@H](c2ccccc2)O1", "relative_enthalpy_ev": 0.092}
{"isomer": "CS[C@H]1CCC[C@@H](c2ccccc2)O1", "relative_enthalpy_ev": 0.000}